Vibrations of Nc1ccc2ccc(F)cc2n1, C9H7FN2, calculated (isolated molecules, harmonic)

Frequencies (harmonic, cm-1): 114, 127, 246, 287, 307, 371, 394, 430, 434, 473, 479, 496, 536, 637, 638, 690, 704, 778, 786, 810, 823, 844, 889, 960, 965, 986, 988, 1109, 1132, 1153, 1201, 1239, 1267, 1302, 1369, 1392, 1418, 1479, 1503, 1559, 1623, 1637, 1669, 1676, 3179, 3183, 3199, 3221, 3224, 3586, 3707
Zero-point energy: 90.4 kcal/mol
Entropy at 298.15 K (vibrations below 60 cm^-1 counted as 60): 386.2 J/(mol K)
Rotational constants (GHz): 2.352, 0.625, 0.494